Relaxed molecules: calculated positions (Å); atoms in the order of the SMILES, hydrogens last

C[S@](=O)[C@@](N)(O)CC#N:

atom x y z
C1 -2.172 1.063 0.183
S2 -1.475 -0.569 -0.070
O3 -1.620 -1.286 1.234
C4 0.326 -0.075 -0.012
N5 0.566 1.008 -0.902
O6 0.595 0.236 1.317
C7 1.078 -1.333 -0.464
C8 2.519 -1.091 -0.481
N9 3.647 -0.845 -0.532
H10 -3.229 0.902 0.377
H11 -1.696 1.520 1.049
H12 -2.042 1.654 -0.719
H13 0.312 1.880 -0.457
H14 1.550 1.064 -1.138
H15 0.038 -0.359 1.854
H16 0.758 -1.621 -1.464
H17 0.848 -2.146 0.224

C[C@@H]1C=C[C@@H](CCl)C=C1:

atom x y z
C1 1.934 -1.961 -0.079
C2 1.167 -0.754 -0.629
C3 1.338 0.435 0.266
C4 0.330 1.092 0.840
C5 -1.117 0.750 0.633
C6 -1.828 1.978 0.068
Cl7 -3.602 1.757 0.020
C8 -1.293 -0.444 -0.257
C9 -0.279 -1.093 -0.829
H10 2.993 -1.728 0.041
H11 1.534 -2.249 0.892
H12 1.847 -2.813 -0.753
H13 1.603 -0.513 -1.606
H14 2.357 0.747 0.468
H15 0.544 1.931 1.492
H16 -1.578 0.543 1.605
H17 -1.504 2.178 -0.951
H18 -1.645 2.852 0.687
H19 -2.311 -0.764 -0.441
H20 -0.492 -1.944 -1.468